Electron affinities of radicals (calculated, isolated molecules, 298.15 K, from a machine-learned potential, ±3 kJ/mol)

{"radical": "CC(C)[CH]C(=O)c1cccc(S(C)(=O)=O)c1", "anion": "CC(C)[CH-]C(=O)c1cccc(S(C)(=O)=O)c1", "electron_affinity_kj_per_mol": 231.0}
{"radical": "[CH2]S(=O)(=O)c1cccc(C(=O)CC(C)C)c1", "anion": "[CH2-]S(=O)(=O)c1cccc(C(=O)CC(C)C)c1", "electron_affinity_kj_per_mol": 239.0}